## Calculated deprotonation enthalpies of Nc1ccoc1 (gas phase, 298.15 K, ±0.018 eV)

ion formed: atom | deprotonation enthalpy (eV)
[NH-]c1ccoc1: N | 16.247